**Bond dissociation enthalpies, computed (gas phase, 298.15 K, machine-learned potential, ±2 kJ/mol)**

C=CC(CC(C=C)C(F)F)c1cccs1

bond: radicals formed | bond dissociation enthalpy (kJ/mol)
C-F: C=CC([CH]F)CC(C=C)c1cccs1 + [F] | 509
C-H: C=CC(CC(C=C)C(F)F)c1cc[c]s1 + [H] | 492
C-H: C=CC(CC(C=C)C(F)F)c1[c]ccs1 + [H] | 483
C-H: C=CC(CC(C=C)C(F)F)c1c[c]cs1 + [H] | 483
C-H: [CH]=CC(CC(C=C)c1cccs1)C(F)F + [H] | 466
C-H: [CH]=CC(CC(C=C)C(F)F)c1cccs1 + [H] | 463
C-H: C=[C]C(CC(C=C)c1cccs1)C(F)F + [H] | 455
C-H: C=[C]C(CC(C=C)C(F)F)c1cccs1 + [H] | 454
C-H: C=CC(CC(C=C)c1cccs1)[C](F)F + [H] | 424
C-C: C=CC(C[CH]C(F)F)c1cccs1 + [CH]=C | 422
C-H: C=CC([CH]C(C=C)C(F)F)c1cccs1 + [H] | 420
C-C: C=C[CH]CC(C=C)C(F)F + [c]1cccs1 | 393
C-H: C=C[C](CC(C=C)c1cccs1)C(F)F + [H] | 360
C-C: [CH]=C + C=CC(C[CH]c1cccs1)C(F)F | 356
C-C: C=C[CH]CC(C=C)c1cccs1 + F[CH]F | 341
C-C: [CH2]C(C=C)c1cccs1 + C=C[CH]C(F)F | 326
C-H: C=C[C](CC(C=C)C(F)F)c1cccs1 + [H] | 316
C-C: C=C[CH]c1cccs1 + [CH2]C(C=C)C(F)F | 285

C=CC(CC(C=C)C1CC1)SC

C-H: [CH]=CC(CC(C=C)SC)C1CC1 + [H] | 465
C-H: [CH]=CC(CC(C=C)C1CC1)SC + [H] | 464
C-H: C=CC(CC(C=C)C1[CH]C1)SC + [H] | 450
C-H: C=[C]C(CC(C=C)C1CC1)SC + [H] | 449
C-H: C=[C]C(CC(C=C)SC)C1CC1 + [H] | 444
C-H: C=CC(CC(C=C)[C]1CC1)SC + [H] | 439
C-H: C=CC([CH]C(C=C)C1CC1)SC + [H] | 414
C-C: C=CC(C[CH]C1CC1)SC + [CH]=C | 403
C-C: [CH]=C + C=CC(C[CH]SC)C1CC1 | 389
C-H: [CH2]SC(C=C)CC(C=C)C1CC1 + [H] | 387
C-C: C=C[CH]CC(C=C)SC + [CH]1CC1 | 347
C-H: C=C[C](CC(C=C)SC)C1CC1 + [H] | 345
C-H: C=C[C](CC(C=C)C1CC1)SC + [H] | 335
C-S: C=CC([S])CC(C=C)C1CC1 + [CH3] | 305
C-C: [CH2]C(C=C)SC + C=C[CH]C1CC1 | 300
C-C: C=C[CH]SC + [CH2]C(C=C)C1CC1 | 298
C-S: C=C[CH]CC(C=C)C1CC1 + C[S] | 243

C=CC(CC(C=C)C1CC1)c1ccc(N)cc1

C-H: C=CC(CC(C=C)C1CC1)c1c[c]c(N)cc1 + [H] | 472
C-H: C=CC(CC(C=C)C1CC1)c1[c]cc(N)cc1 + [H] | 471
C-H: [CH]=CC(CC(C=C)c1ccc(N)cc1)C1CC1 + [H] | 465
C-H: [CH]=CC(CC(C=C)C1CC1)c1ccc(N)cc1 + [H] | 464
C-H: C=CC(CC(C=C)C1[CH]C1)c1ccc(N)cc1 + [H] | 455
C-H: C=[C]C(CC(C=C)c1ccc(N)cc1)C1CC1 + [H] | 451
C-H: C=[C]C(CC(C=C)C1CC1)c1ccc(N)cc1 + [H] | 451
C-H: C=CC(CC(C=C)c1ccc(N)cc1)[C]1CC1 + [H] | 446
C-N: C=CC(CC(C=C)C1CC1)c1cc[c]cc1 + [NH2] | 435
C-H: C=CC([CH]C(C=C)C1CC1)c1ccc(N)cc1 + [H] | 419
C-C: C=CC(C[CH]C1CC1)c1ccc(N)cc1 + [CH]=C | 411
N-H: C=CC(CC(C=C)C1CC1)c1ccc([NH])cc1 + [H] | 377
C-C: C=C[CH]CC(C=C)C1CC1 + Nc1cc[c]cc1 | 373
C-C: [CH]=C + C=CC(C[CH]c1ccc(N)cc1)C1CC1 | 367
C-C: C=C[CH]CC(C=C)c1ccc(N)cc1 + [CH]1CC1 | 356
C-H: C=C[C](CC(C=C)c1ccc(N)cc1)C1CC1 + [H] | 348
C-H: C=C[C](CC(C=C)C1CC1)c1ccc(N)cc1 + [H] | 330
C-C: [CH2]C(C=C)c1ccc(N)cc1 + C=C[CH]C1CC1 | 313
C-C: C=C[CH]c1ccc(N)cc1 + [CH2]C(C=C)C1CC1 | 284

C=CC(CC(C=C)P(C)C)P(C)C

C-H: [CH]=CC(CC(C=C)P(C)C)P(C)C + [H] | 466
C-H: C=[C]C(CC(C=C)P(C)C)P(C)C + [H] | 448
C-H: C=CC([CH]C(C=C)P(C)C)P(C)C + [H] | 411
C-H: [CH2]P(C)C(C=C)CC(C=C)P(C)C + [H] | 405
C-C: [CH]=C + C=CC(C[CH]P(C)C)P(C)C | 403
C-H: C=C[C](CC(C=C)P(C)C)P(C)C + [H] | 356
C-P: C=CC(CC(C=C)P(C)C)[P]C + [CH3] | 310
C-C: C=C[CH]P(C)C + [CH2]C(C=C)P(C)C | 303
C-P: C=C[CH]CC(C=C)P(C)C + C[P]C | 247